Calculated tautomeric equilibria (gas phase, 298.15 K, from a machine-learned potential, ±0.5 kcal/mol)

tautomer A: tautomer B, ΔH (A to B) (kcal/mol), ΔG (A to B) (kcal/mol)
CSc1cc(C(C)C)n[nH]1: CSc1cc(C(C)C)[nH]n1, -0.2, 0.1
CSc1cc(C=O)n[nH]1: CSc1cc(C=O)[nH]n1, -1.2, -1.2
CSc1cc(C=O)n[nH]1: CSC1=CC(C=O)N=N1, 30.4, 29.7
CSc1cc(C=O)n[nH]1: CSC1=CC(=CO)N=N1, 22.2, 22.3
CSc1cc(CN)[nH]n1: CSc1cc(CN)n[nH]1, 1.8, 1.3
CSc1cc(Cl)[nH]n1: CSc1cc(Cl)n[nH]1, 0.2, 0.2
CSc1cc(N(C)C)[nH]n1: CSc1cc(N(C)C)n[nH]1, -1.6, -1.8
CSc1cc(NC(C)=O)[nH]n1: CSc1cc(N=C(C)O)[nH]n1, 10.8, 11.4
CSc1cc(NC(C)=O)[nH]n1: C=C(O)N=c1cc(SC)[nH][nH]1, 43.1, 43.7
CSc1cc(NC(C)=O)[nH]n1: C=C(O)NC1=NN=C(SC)C1, 33.0, 33.7
CSc1cc(NC(C)=O)[nH]n1: CSc1cc(=NC(C)=O)[nH][nH]1, 18.5, 18.5
CSc1cc(OC(C)=O)[nH]n1: C=C(O)Oc1cc(SC)[nH]n1, 23.8, 24.5
CSc1cc(OC(C)=O)[nH]n1: C=C(O)Oc1cc(SC)n[nH]1, 27.5, 27.8
CSc1cc(OC(C)=O)[nH]n1: CSc1cc(OC(C)=O)n[nH]1, 0.0, -0.4
CSc1cc(S(C)(=O)=O)n[nH]1: CSc1cc(S(C)(=O)=O)[nH]n1, -0.9, -0.7
CSc1cc(S)n[nH]1: CSc1cc(=S)[nH][nH]1, 10.9, 12.2
CSc1cc(S)n[nH]1: CSC1=NNC(=S)C1, 3.2, 4.6
CSc1cc(S)n[nH]1: CSC1=NN=C(S)C1, 11.7, 12.7
CSc1cc(S)n[nH]1: CSc1cc(S)[nH]n1, -1.4, -0.5
CSc1cc([N+](=O)[O-])n[nH]1: CSC1=CC([N+](=O)[O-])N=N1, 28.3, 27.8
CSc1cc([N+](=O)[O-])n[nH]1: CSC1=CC(=[N+]([O-])O)N=N1, 22.9, 23.3
CSc1cc([N+](=O)[O-])n[nH]1: CSc1cc([N+](=O)[O-])[nH]n1, -1.1, -0.9